## Computed geometry (isolated molecules, Å, at the energy minimum)

28
C10H15NOSi
H 0.9034 2.8158 0.5532
H 0.8304 1.1827 1.2113
H 2.9533 1.8393 -1.5177
H -0.6515 2.0064 0.7331
C 0.2032 -1.4680 -0.3996
H -3.1479 -0.5865 2.7762
H -1.3749 -0.3394 -1.3509
C -0.2987 -0.4946 -1.4129
H -0.1299 1.9482 -3.5074
H -0.1456 -3.1422 3.9086
H -0.0541 -0.8839 -2.4019
C 2.3852 0.9184 -1.6582
H 2.8159 0.1488 -1.0171
H 2.5153 0.5960 -2.6918
H 0.2758 3.3143 -2.4709
C -0.2092 2.3372 -2.4916
C -2.2309 -1.0955 2.5088
C -1.6755 -0.9148 1.2458
H -2.1689 -0.2622 0.5416
H -1.2668 2.4867 -2.2702
C 0.3957 1.8535 0.4688
C -0.5648 -2.5132 3.1345
O 1.2007 -2.1353 -0.6022
N -1.6987 -1.8766 3.4487
C 0.0668 -2.4010 1.9047
H 0.9816 -2.9333 1.6904
C -0.4966 -1.5827 0.9284
Si 0.5864 1.1819 -1.2619
SMILES: C[Si](C)(C)CC(=O)c1ccncc1

26
C8H14N2OSi
C -1.8855 -1.2979 -2.2796
C 1.3395 -0.1267 1.6310
H 1.2039 -1.4543 -1.4604
H -1.2022 1.3874 0.6267
H -0.9695 1.8365 -2.8863
H -1.3194 -1.7776 -3.0791
H 0.2533 -1.8829 -0.0201
C -1.8067 0.6875 0.0484
H -2.7404 -0.7946 -2.7337
C 0.6370 -1.0552 -0.6183
C 1.6992 0.5847 3.6752
C 1.5360 -0.1776 0.1825
O 2.3917 0.5337 -0.3276
N 0.7445 -0.3173 3.8009
H -2.2702 -2.0800 -1.6239
C -0.1593 1.2322 -2.4752
Si -0.8272 -0.0825 -1.3398
H 2.7958 1.3405 2.0107
H 0.3883 0.7901 -3.3081
C 0.5153 -0.7665 2.5298
H -0.2244 -1.5218 2.3286
H 0.5273 1.8925 -1.9452
H -2.1878 -0.0670 0.7381
H -2.6617 1.2353 -0.3512
N 2.0888 0.7355 2.3926
H 2.1339 1.1459 4.4839
SMILES: C[Si](C)(C)CC(=O)c1cnc[nH]1

47
C14H26N4OSSi
C -1.7201 0.1768 2.5547
C 0.7919 -1.2544 -3.0732
C 4.7447 -0.4201 -0.7752
C 3.8191 -0.5903 -1.9781
H -1.6690 1.0208 1.8646
H -5.2530 -1.2111 1.3107
N -1.2733 0.5575 -2.0007
H 4.1808 -0.6153 0.1417
C -3.5377 -1.8163 4.0037
H -2.9467 -2.6585 3.6417
S 1.6024 0.3368 -3.3826
C 4.2099 2.0344 -0.7152
H -1.2865 0.4956 3.5044
H -4.5769 1.8176 2.6540
H 5.5456 -1.1594 -0.8178
N -1.9276 -1.0458 -0.6678
C -4.0620 0.0410 0.0999
N 0.1733 -1.3535 -1.7678
H 3.8403 2.0410 -2.8386
C -0.9794 -0.6553 -1.4938
C 5.3211 0.9903 -0.7212
H 3.6264 1.9370 0.2047
C 3.2812 1.8633 -1.9148
H -3.1407 -1.5223 4.9766
H 5.9603 1.1510 -1.5943
O -4.8854 0.9144 -0.0800
H 2.4718 2.5938 -1.8807
Si -3.4821 -0.3893 2.8010
C -4.1937 -1.0048 1.1549
H 4.3857 -0.4677 -2.9055
H 0.1216 -2.2896 -1.3986
H -1.1038 -0.6246 2.1458
H 4.6316 3.0399 -0.7178
H -5.5577 0.6987 3.5931
H 0.0750 -1.3565 -3.8928
C -2.8038 0.0069 -0.7049
H -4.5611 -2.1635 4.1527
N -2.4517 1.0016 -1.4972
H -0.6994 1.1283 -2.6008
H 1.5193 -2.0581 -3.1516
H 3.4000 -1.5978 -1.9859
H -4.1364 1.4464 4.3264
C -4.5345 1.0251 3.4021
H 5.9522 1.1068 0.1604
H 2.0864 0.2936 -1.0603
C 2.7067 0.4499 -1.9466
H -3.6645 -1.9138 0.8708
SMILES: C[Si](C)(C)CC(=O)c1n[nH]c(NCSC2CCCCC2)n1

39
C15H19N3OSi
H -2.3229 1.9729 4.0585
C -0.1913 -1.3043 1.8071
C -2.4213 -0.9691 -1.8502
H 0.4993 0.6097 1.2390
H 1.3499 2.4279 -0.4670
C -1.4339 1.1526 -0.3540
H 4.0010 -1.3705 -1.9856
H 2.8716 2.0542 0.3463
C 2.3501 2.0167 -0.6119
H 1.3438 -1.8435 -0.3941
C -1.1602 -0.7673 2.8324
C -1.8898 -1.6448 3.6403
H 0.2724 0.6310 -2.7135
N -2.8906 0.1163 4.6934
H -2.8055 -1.7986 -2.4269
Si 2.2781 0.2707 -1.2805
C -2.9659 0.3014 -2.0083
C -2.4717 1.3617 -1.2563
H 1.7700 0.8407 -3.6261
H -1.0571 1.9743 0.2406
C -2.1749 0.9130 3.9090
H 4.4787 0.2698 -2.4159
C -1.3814 -1.1751 -0.9516
H -0.9593 -2.1654 -0.8332
C -0.8707 -0.1128 -0.2043
H 2.8789 2.6754 -1.3026
H 2.3244 -1.0342 0.7925
O 0.1159 -2.4746 1.8519
C 0.2953 -0.3403 0.7425
H 4.6396 -0.2868 -0.7505
C 1.5490 -0.8614 0.0392
C 4.0089 -0.3358 -1.6393
H -3.7731 0.4626 -2.7082
H -1.7811 -2.7146 3.5443
N -1.3035 0.5417 2.9635
C 1.2791 0.2385 -2.8590
H -2.8941 2.3502 -1.3696
H 1.1877 -0.7788 -3.2439
N -2.7453 -1.2033 4.5522
SMILES: C[Si](C)(C)C[C@H](C(=O)c1cnncn1)c1ccccc1

48
C15H27NO3SSi
C -2.2801 -0.4273 2.2076
O -3.0796 0.2152 3.0761
H -1.2369 1.7008 -0.6255
C 2.5235 2.2264 -2.7298
H 1.8891 -3.9152 1.1200
H -3.4291 -0.2401 -2.9191
H 1.9665 2.9479 -3.3179
H 0.8640 -1.3690 -0.2547
H 2.7377 0.2042 1.9716
C 0.1914 -1.2423 0.5989
H 3.0836 -2.6635 0.7729
C -1.7413 1.6690 2.2395
H -0.7157 2.4130 -2.9334
C -2.6206 0.4012 -2.5665
H -2.4484 -1.4862 2.1183
H -1.6361 -1.1871 -1.5060
H 0.4932 0.8510 0.8757
C 0.2142 0.7895 -1.8786
C -2.0061 -0.1782 -1.3000
Si 1.2143 -1.7413 2.1112
C -1.5632 0.5601 -3.6477
H -1.1990 -0.4275 -3.9458
H 0.7963 -2.8589 4.2677
O 2.4630 0.9038 -0.5197
C -0.3349 0.1971 0.6006
C 0.1561 -2.4592 3.4786
H 0.3669 1.4519 -3.9372
H -1.9857 1.0254 -4.5388
H 1.4559 0.4972 3.1493
H -1.2886 2.6347 2.0787
C -0.3858 1.3935 -3.1516
O 1.0890 2.9676 -0.6976
H -2.7639 -0.2678 -0.5208
H -0.6257 -1.9559 0.4512
H -0.4710 -3.2781 3.1206
H -0.4916 -1.7070 3.9290
N -2.7264 1.5614 3.0903
C -0.8570 0.6841 -0.7757
C 2.1407 -0.2579 2.7587
H 3.4292 2.6787 -2.3316
C 2.4154 -3.0561 1.5407
H 3.0288 -3.4163 2.3676
H 2.7736 1.3390 -3.3053
H 2.8075 -0.5495 3.5720
S 1.6046 1.7638 -1.2904
H 0.6401 -0.1941 -2.0947
H -3.0614 1.3764 -2.3415
C -1.3967 0.4257 1.6333
SMILES: C[Si](C)(C)C[C@H](c1cnoc1)[C@@H]1CCCC[C@H]1S(C)(=O)=O

48
C15H27NO3SSi
H -2.2993 -0.5138 0.6068
C 0.9036 1.6295 -1.1560
C 1.1466 0.7664 2.3347
H -0.2161 3.2129 -1.9937
H 0.7115 -0.8428 0.1891
O 2.8485 0.2150 -0.0792
H -1.6621 -2.2571 4.4248
H -0.0273 2.6019 -4.3676
S 2.4578 0.7390 -1.3609
C 3.6308 2.0038 -1.7594
C -0.3112 0.7015 -0.9206
H 0.4433 -3.8981 2.7611
H -1.8956 1.7356 1.8812
H 1.1794 -2.4232 2.1404
H 0.0584 -0.7445 -2.4840
C -0.8781 1.5168 2.1641
C -2.6435 -3.5837 1.7182
O 2.3837 -0.1576 -2.4809
H -1.8426 1.5614 -3.1020
C -0.9700 0.9478 -3.3497
C -0.1663 -0.2092 0.3216
H -1.2205 0.3945 -4.2550
H -1.5204 -1.7554 -0.3450
H 4.5954 1.5048 -1.6966
Si -1.2986 -2.3129 1.9935
O 0.9106 1.6233 3.3435
C -1.3870 -1.1184 0.5333
C -0.7156 -0.0293 -2.2035
H -0.7826 -0.8130 3.9239
N -0.3893 2.1033 3.2249
C -1.5878 -1.4933 3.6477
H 0.5626 -3.6367 1.0216
H -2.5023 -4.1126 0.7746
H -1.1245 1.4048 -0.6894
H -3.6278 -3.1129 1.6923
H -1.6302 -0.5892 -2.0169
H -2.5196 -0.9252 3.6560
H -2.6535 -4.3253 2.5184
C 0.6172 2.5845 -2.3209
H 1.4561 3.2594 -2.4889
C 0.2204 1.8632 -3.6043
H 1.0597 1.2756 -3.9770
H 1.0892 2.2045 -0.2449
C 0.3756 -3.1428 1.9767
H 3.4611 2.3740 -2.7650
H 3.5743 2.7989 -1.0202
C 0.0553 0.6387 1.5400
H 2.1309 0.3358 2.2930
SMILES: C[Si](C)(C)C[C@H](c1cnoc1)[C@@H]1CCCC[C@@H]1S(C)(=O)=O